## Enthalpies of isomers, computed (isolated molecules, 298.15 K, machine-learned potential, ±0.01 eV)

### C9H8BrNO2

{"isomer": "O=C(/C=C\\c1ccncc1)OCBr", "enthalpy_above_the_lowest_of_these_ev": 0.125}
{"isomer": "O=C(/C=C/c1ccncc1)OCBr", "enthalpy_above_the_lowest_of_these_ev": 0.000}

### C9H14O2

{"isomer": "C=C/C=C(/CO)C(=O)C(C)C", "enthalpy_above_the_lowest_of_these_ev": 0.111}
{"isomer": "C=C/C=C(\\CO)C(=O)C(C)C", "enthalpy_above_the_lowest_of_these_ev": 0.000}

### C8H9FO2

{"isomer": "CC(=O)O/C=C/C=C\\C=C/F", "enthalpy_above_the_lowest_of_these_ev": 0.055}
{"isomer": "CC(=O)O/C=C/C=C/C=C/F", "enthalpy_above_the_lowest_of_these_ev": 0.024}
{"isomer": "CC(=O)O/C=C/C=C/C=C\\F", "enthalpy_above_the_lowest_of_these_ev": 0.000}
{"isomer": "CC(=O)O/C=C/C=C\\C=C\\F", "enthalpy_above_the_lowest_of_these_ev": 0.072}

### C13H22N4O2S

{"isomer": "CNc1ncn(C=O)c1[C@@H](CO)C[C@@]1(N)CCCSC1", "enthalpy_above_the_lowest_of_these_ev": 0.000}
{"isomer": "CNc1ncn(C=O)c1[C@@H](CO)C[C@]1(N)CCCSC1", "enthalpy_above_the_lowest_of_these_ev": 0.035}

### C7H9N3O3

{"isomer": "O/C(=C\\N1CCOC1)c1ncno1", "enthalpy_above_the_lowest_of_these_ev": 0.000}
{"isomer": "O/C(=C/N1CCOC1)c1ncno1", "enthalpy_above_the_lowest_of_these_ev": 0.190}

### C15H11FO

{"isomer": "O=Cc1cccc(/C=C/c2ccc(F)cc2)c1", "enthalpy_above_the_lowest_of_these_ev": 0.000}
{"isomer": "O=Cc1cccc(/C=C\\c2ccc(F)cc2)c1", "enthalpy_above_the_lowest_of_these_ev": 0.120}